Deprotonation enthalpies (computed, gas phase, 298.15 K, ±0.5 kcal/mol):

N=CC(N)=O

ion formed	atom	deprotonation enthalpy (kcal/mol)
N=CC([NH-])=O	N	350.1

CC(=O)Nc1cc[nH]c1

ion formed	atom	deprotonation enthalpy (kcal/mol)
CC(=O)Nc1cc[n-]c1	N	351.7
CC(=O)[N-]c1cc[nH]c1	N	356.0
[CH2-]C(=O)Nc1cc[nH]c1	C	375.9

O=[N+]([O-])c1cocc1S

ion formed	atom	deprotonation enthalpy (kcal/mol)
O=[N+]([O-])c1cocc1[S-]	S	332.8

COc1ccc(CC(=O)NO)cc1

ion formed	atom	deprotonation enthalpy (kcal/mol)
COc1ccc(CC(=O)[N-]O)cc1	N	341.4
COc1ccc([CH-]C(=O)NO)cc1	C	350.5
COc1ccc(CC(=O)N[O-])cc1	O	350.9

C#CCC(=O)c1cccc(C)c1

ion formed	atom	deprotonation enthalpy (kcal/mol)
C#C[CH-]C(=O)c1cccc(C)c1	C	346.4
[C-]#CCC(=O)c1cccc(C)c1	C	371.2